Molecules relaxed and distorted: calculated positions (Å); atoms in the order of the SMILES, hydrogens last

# C=C(C)/C=C/OP(=O)(O)O

Relaxed:
Positions:
C1 0.260 -2.513 -2.175
C2 0.313 -1.282 -1.649
C3 0.985 -0.147 -2.366
C4 -0.292 -1.026 -0.348
C5 -0.292 0.168 0.243
O6 -0.930 0.328 1.464
P7 -0.577 1.576 2.367
O8 -0.336 2.823 1.659
O9 -1.767 1.570 3.397
O10 0.620 1.036 3.235
H11 0.701 -2.730 -3.138
H12 -0.227 -3.324 -1.652
H13 1.803 0.261 -1.770
H14 1.389 -0.483 -3.318
H15 0.283 0.666 -2.556
H16 -0.770 -1.853 0.162
H17 0.142 1.070 -0.165
H18 -2.504 2.107 3.095
H19 1.198 1.749 3.518

9665 meV higher:
Positions:
C1 0.329 -2.480 -2.011
C2 0.163 -1.295 -1.608
C3 0.886 -0.173 -2.381
C4 -0.296 -1.088 -0.375
C5 -0.427 0.280 0.146
O6 -0.844 0.205 1.227
P7 -0.539 1.399 2.577
O8 -0.286 2.758 1.621
O9 -1.796 1.654 3.457
O10 0.732 1.074 3.162
H11 0.701 -2.892 -3.136
H12 -0.207 -3.231 -1.630
H13 1.713 0.376 -1.891
H14 1.407 -0.684 -3.299
H15 0.310 0.539 -2.746
H16 -0.672 -1.917 0.157
H17 0.153 1.019 -0.112
H18 -2.375 1.945 3.095
H19 1.249 1.815 3.634

# ClC/N=C/C1CCC1

5754 meV higher:
Positions:
Cl1 3.427 0.952 -1.287
C2 2.803 1.216 0.288
N3 1.478 1.110 0.146
C4 0.864 0.168 0.732
C5 -0.533 -0.283 0.743
C6 -1.619 0.467 -0.206
C7 -2.191 -0.939 -0.516
C8 -0.967 -1.384 -0.146
H9 3.050 2.382 0.254
H10 3.343 0.635 0.705
H11 1.665 -0.504 1.186
H12 -0.887 -0.250 1.522
H13 -1.183 0.955 -1.038
H14 -2.160 1.237 0.402
H15 -2.971 -0.975 0.188
H16 -2.632 -0.847 -1.650
H17 -1.055 -2.336 0.353
H18 -0.372 -1.741 -1.109

Relaxed:
Positions:
Cl1 3.473 1.042 -1.564
C2 2.768 1.304 0.056
N3 1.346 1.106 -0.001
C4 0.900 0.102 0.640
C5 -0.540 -0.256 0.650
C6 -1.537 0.565 -0.189
C7 -2.251 -0.757 -0.548
C8 -0.959 -1.513 -0.166
H9 2.986 2.333 0.320
H10 3.282 0.616 0.732
H11 1.577 -0.565 1.191
H12 -0.881 -0.364 1.682
H13 -1.029 0.998 -1.047
H14 -2.106 1.337 0.320
H15 -3.056 -0.979 0.151
H16 -2.618 -0.875 -1.564
H17 -1.048 -2.457 0.364
H18 -0.306 -1.639 -1.029

# C/C=C/C(=O)Cc1cccs1

Relaxed:
Positions:
C1 -0.423 -2.700 -1.809
C2 -0.167 -1.271 -1.465
C3 -1.075 -0.297 -1.583
C4 -0.843 1.118 -1.237
O5 -1.740 1.932 -1.353
C6 0.513 1.554 -0.703
C7 0.651 1.170 0.742
C8 -0.260 1.346 1.747
C9 0.199 0.856 3.001
C10 1.450 0.316 2.927
S11 2.070 0.402 1.333
H12 0.266 -3.038 -2.583
H13 -1.442 -2.845 -2.163
H14 -0.262 -3.336 -0.938
H15 0.821 -1.037 -1.085
H16 -2.075 -0.509 -1.943
H17 1.318 1.113 -1.291
H18 0.562 2.636 -0.816
H19 -1.224 1.807 1.587
H20 -0.373 0.905 3.914
H21 2.036 -0.123 3.716

1021 meV higher:
Positions:
C1 -0.479 -2.655 -1.841
C2 -0.169 -1.259 -1.452
C3 -1.084 -0.321 -1.605
C4 -0.786 1.171 -1.222
O5 -1.770 1.932 -1.245
C6 0.560 1.523 -0.674
C7 0.650 1.193 0.753
C8 -0.310 1.358 1.784
C9 0.190 0.902 2.953
C10 1.462 0.269 2.977
S11 2.081 0.400 1.359
H12 0.315 -3.026 -2.562
H13 -1.502 -2.837 -2.247
H14 -0.287 -3.356 -0.917
H15 0.802 -1.030 -1.059
H16 -2.042 -0.528 -1.968
H17 1.346 1.049 -1.310
H18 0.572 2.643 -0.825
H19 -1.218 1.828 1.539
H20 -0.359 0.894 3.925
H21 2.077 -0.137 3.695

# CC(=O)NC[C@H](CO)c1ccc(C#N)cc1

5669 meV higher:
Positions:
C1 2.738 0.410 2.648
C2 2.090 1.073 1.230
O3 3.013 1.593 0.499
N4 0.836 1.321 1.444
C5 0.129 1.908 0.192
C6 0.303 0.993 -0.970
C7 -0.548 1.795 -2.247
O8 -1.665 2.188 -1.845
C9 -0.363 -0.340 -0.651
C10 0.343 -1.386 -0.802
C11 -0.165 -2.609 -0.362
C12 -1.454 -2.809 -0.046
C13 -2.077 -4.103 0.307
N14 -2.561 -5.210 0.316
C15 -2.385 -1.611 -0.201
C16 -1.834 -0.481 -0.461
H17 3.085 -0.449 2.242
H18 2.148 0.064 3.401
H19 3.443 1.068 3.130
H20 0.348 0.876 2.019
H21 -0.830 2.146 0.557
H22 0.846 2.872 -0.094
H23 1.379 0.848 -1.276
H24 0.258 2.614 -2.560
H25 -0.469 1.082 -3.024
H26 -2.079 2.726 -2.585
H27 1.358 -1.427 -0.954
H28 0.475 -3.519 -0.473
H29 -3.413 -1.837 0.162
H30 -2.342 0.466 -0.318

Relaxed:
Positions:
C1 2.702 0.434 2.644
C2 2.166 1.151 1.432
O3 2.894 1.540 0.532
N4 0.822 1.337 1.397
C5 0.179 1.930 0.243
C6 0.206 1.010 -0.983
C7 -0.381 1.725 -2.190
O8 -1.703 2.157 -1.883
C9 -0.433 -0.326 -0.690
C10 0.351 -1.480 -0.710
C11 -0.192 -2.724 -0.421
C12 -1.546 -2.824 -0.100
C13 -2.119 -4.103 0.203
N14 -2.584 -5.136 0.450
C15 -2.342 -1.679 -0.070
C16 -1.787 -0.441 -0.361
H17 3.106 -0.527 2.329
H18 1.949 0.268 3.412
H19 3.519 1.017 3.059
H20 0.257 0.908 2.106
H21 -0.846 2.173 0.512
H22 0.696 2.857 -0.003
H23 1.257 0.832 -1.217
H24 0.254 2.584 -2.425
H25 -0.387 1.050 -3.049
H26 -2.061 2.604 -2.651
H27 1.402 -1.400 -0.954
H28 0.423 -3.612 -0.440
H29 -3.390 -1.766 0.178
H30 -2.410 0.442 -0.348